Conformers (calculated, gas phase, atoms numbered as in the SMILES, hydrogens last, ±0.1 kcal/mol)

FC(F)(F)COc1ccc2[nH]ncc2n1:

| conformer | shape | energy above the lowest (kcal/mol) |
| --- | --- | --- |
| 1 | F1-C2-C5-O6 61°; C2-C5-O6-C7 -180°; C5-O6-C7-C8 -180° | 0.00 |
| 2 | F1-C2-C5-O6 -61°; C2-C5-O6-C7 99°; C5-O6-C7-C8 -177° | 0.85 |

O[C@@H](C1CC1)N1CC[C@@H]2CCCC[C@@H]21:

| conformer | shape | energy above the lowest (kcal/mol) |
| --- | --- | --- |
| 1 | H15-O1-C2-C3 174°; O1-C2-C3-C4 -159°; O1-C2-N6-C7 -64°; C8 on C9 equatorial; N6 on C14 axial | 0.00 |
| 2 | H15-O1-C2-C3 -164°; O1-C2-C3-C4 -148°; O1-C2-N6-C7 154°; C8 on C9 equatorial; N6 on C14 axial | 1.13 |
| 3 | H15-O1-C2-C3 -72°; O1-C2-C3-C4 -138°; O1-C2-N6-C7 59°; C8 on C9 axial; N6 on C14 equatorial | 1.78 |
| 4 | H15-O1-C2-C3 -33°; O1-C2-C3-C4 -151°; O1-C2-N6-C7 -69°; C8 on C9 axial; N6 on C14 equatorial | 1.89 |
| 5 | H15-O1-C2-C3 52°; O1-C2-C3-C4 -155°; O1-C2-N6-C7 60°; C8 on C9 axial; N6 on C14 equatorial | 1.90 |

O[C@@H](C1CC1)N1CC[C@@H]2CCCC[C@H]21:

| conformer | shape | energy above the lowest (kcal/mol) |
| --- | --- | --- |
| 1 | H15-O1-C2-C3 -172°; O1-C2-C3-C4 -81°; O1-C2-N6-C7 -62°; C8 on C9 equatorial; N6 on C14 equatorial | 0.00 |
| 2 | H15-O1-C2-C3 -172°; O1-C2-C3-C4 28°; O1-C2-N6-C7 -70°; C8 on C9 equatorial; N6 on C14 equatorial | 0.05 |
| 3 | H15-O1-C2-C3 -73°; O1-C2-C3-C4 -138°; O1-C2-N6-C7 -174°; C8 on C9 equatorial; N6 on C14 equatorial | 0.07 |
| 4 | H15-O1-C2-C3 -89°; O1-C2-C3-C4 -28°; O1-C2-N6-C7 -164°; C8 on C9 equatorial; N6 on C14 equatorial | 0.21 |

O[C@@H](C1CC1)N1CC[C@H]2CCCC[C@@H]21:

| conformer | shape | energy above the lowest (kcal/mol) |
| --- | --- | --- |
| 1 | H15-O1-C2-C3 39°; O1-C2-C3-C4 -153°; O1-C2-N6-C7 -65°; C8 on C9 equatorial; N6 on C14 equatorial | 0.00 |
| 2 | H15-O1-C2-C3 -65°; O1-C2-C3-C4 -39°; O1-C2-N6-C7 -68°; C8 on C9 equatorial; N6 on C14 equatorial | 0.58 |
| 3 | H15-O1-C2-C3 -166°; O1-C2-C3-C4 -42°; O1-C2-N6-C7 158°; C8 on C9 equatorial; N6 on C14 equatorial | 0.98 |
| 4 | H15-O1-C2-C3 -74°; O1-C2-C3-C4 -142°; O1-C2-N6-C7 62°; C8 on C9 equatorial; N6 on C14 equatorial | 1.31 |

CNc1cc2cccc(C(C)(C)CNC(C)=O)c2cc1C(F)(F)F:

| conformer | shape | energy above the lowest (kcal/mol) |
| --- | --- | --- |
| 1 | C1-N2-C3-C4 -11°; C8-C9-C10-C11 118°; C9-C10-C13-N14 51°; C10-C13-N14-C15 107°; C13-N14-C15-C16 -179° | 0.00 |
| 2 | C1-N2-C3-C4 -11°; C8-C9-C10-C11 119°; C9-C10-C13-N14 -171°; C10-C13-N14-C15 94°; C13-N14-C15-C16 177° | 0.32 |
| 3 | C1-N2-C3-C4 -11°; C8-C9-C10-C11 -1°; C9-C10-C13-N14 -52°; C10-C13-N14-C15 108°; C13-N14-C15-C16 -169° | 1.18 |
| 4 | C1-N2-C3-C4 -11°; C8-C9-C10-C11 113°; C9-C10-C13-N14 -122°; C10-C13-N14-C15 -83°; C13-N14-C15-C16 -172° | 2.03 |
| 5 | C1-N2-C3-C4 -11°; C8-C9-C10-C11 -119°; C9-C10-C13-N14 180°; C10-C13-N14-C15 -107°; C13-N14-C15-C16 -178° | 2.51 |

CC(=O)N[C@@]1(N)C[C@@H]1C(=O)[C@H]1CNCC[C@@H]1S:

| conformer | shape | energy above the lowest (kcal/mol) |
| --- | --- | --- |
| 1 | C1-C2-N4-C5 -171°; C2-N4-C5-N6 71°; N4-C5-N6-H22 178°; C7-C8-C9-O10 -16°; C8-C9-C11-C12 105°; C9 on C11 equatorial; S17 on C16 equatorial; hydrogen bond N6-H···O10 2.26 Å | 0.00 |
| 2 | C1-C2-N4-C5 174°; C2-N4-C5-N6 -73°; N4-C5-N6-H22 -174°; C7-C8-C9-O10 -22°; C8-C9-C11-C12 103°; C9 on C11 equatorial; S17 on C16 equatorial; hydrogen bond N6-H···O10 2.14 Å | 2.19 |
| 3 | C1-C2-N4-C5 -179°; C2-N4-C5-N6 65°; N4-C5-N6-H22 68°; C7-C8-C9-O10 17°; C8-C9-C11-C12 123°; C9 on C11 equatorial; S17 on C16 equatorial | 2.31 |
| 4 | C1-C2-N4-C5 16°; C2-N4-C5-N6 77°; N4-C5-N6-H22 -58°; C7-C8-C9-O10 -22°; C8-C9-C11-C12 121°; C9 on C11 equatorial; S17 on C16 equatorial; hydrogen bond N6-H···O10 2.19 Å | 3.47 |
| 5 | C1-C2-N4-C5 170°; C2-N4-C5-N6 -76°; N4-C5-N6-H22 74°; C7-C8-C9-O10 -30°; C8-C9-C11-C12 60°; C9 on C11 axial; S17 on C16 axial; hydrogen bond N6-H···O10 2.11 Å | 4.10 |